## Deprotonation enthalpies (computed, isolated molecules, 298.15 K, from a machine-learned potential, ±0.5 kcal/mol)

### Cc1nnc(B(O)O)n1B(O)O

ion formed	atom	deprotonation enthalpy (kcal/mol)
Cc1nnc(B(O)O)n1B([O-])O	O	330.2

### Cc1nnc(Br)n1C(N)=O

ion formed	atom	deprotonation enthalpy (kcal/mol)
Cc1nnc(Br)n1C([NH-])=O	N	333.9